# Computed geometry and vibrations (isolated molecules, Å, at the energy minimum)

## C[Si](C)(C)NN[C@@H]1SC[C@H](Br)[C@@H]1OC(F)(F)F, C8H16BrF3N2OSSi

33
C[Si](C)(C)NN[C@@H]1SC[C@H](Br)[C@@H]1OC(F)(F)F C8H16BrF3N2OSSi
C -0.5374 -4.0360 0.8584
Si -1.1081 -2.2841 0.5904
C -2.4240 -1.7800 1.8044
C -1.7829 -2.0663 -1.1385
N 0.2938 -1.3063 0.8457
N 0.1754 0.0827 0.6239
C 0.8056 0.5020 -0.5901
S 2.6365 0.1368 -0.6920
C 3.0686 1.8478 -1.1292
C 1.8002 2.3760 -1.7649
Br 1.9184 4.2722 -2.1382
C 0.6598 2.0084 -0.8307
O 0.8426 2.7030 0.4130
C -0.1999 3.4322 0.8547
F 0.1770 4.0325 1.9683
F -0.5890 4.3590 -0.0201
F -1.2719 2.6838 1.1195
H 0.2456 -4.3127 0.1509
H -0.1491 -4.1752 1.8676
H -1.3649 -4.7334 0.7219
H -2.6101 -0.7079 1.7249
H -2.1140 -1.9913 2.8279
H -3.3653 -2.2990 1.6174
H -1.0603 -2.3787 -1.8941
H -2.0394 -1.0210 -1.3220
H -2.6919 -2.6537 -1.2807
H 1.2451 -1.6496 0.8601
H 0.5599 0.5883 1.4117
H 0.3394 -0.0403 -1.4103
H 3.3291 2.4284 -0.2477
H 3.9002 1.8422 -1.8273
H 1.6275 1.8960 -2.7256
H -0.3163 2.2439 -1.2495

Harmonic vibrations (cm^-1): 17, 29, 31, 33, 46, 75, 108, 133, 138, 142, 148, 154, 174, 184, 188, 196, 217, 232, 247, 261, 298, 344, 385, 411, 430, 455, 487, 558, 605, 615, 622, 650, 673, 674, 694, 702, 713, 736, 756, 764, 792, 812, 861, 865, 878, 897, 902, 940, 969, 994, 1063, 1133, 1146, 1171, 1189, 1205, 1213, 1245, 1257, 1278, 1283, 1288, 1294, 1302, 1310, 1340, 1350, 1411, 1418, 1456, 1462, 1463, 1468, 1471, 1479, 1493, 1523, 3021, 3029, 3030, 3089, 3097, 3102, 3107, 3109, 3111, 3112, 3117, 3118, 3118, 3156, 3520, 3524
Zero-point energy: 654 kJ/mol
Entropy at 298.15 K (vibrations below 60 cm^-1 counted as 60): 634.3 J/(mol K)
Rotational constants (GHz): 0.487, 0.163, 0.137

## C[Si](C)(C)NNc1ccc2cnccc2n1, C11H16N4Si

32
C[Si](C)(C)NNc1ccc2cnccc2n1 C11H16N4Si
C 2.2550 3.3715 -0.0311
Si 2.1484 1.5222 -0.2132
C 3.8330 0.7308 -0.2367
C 1.1888 1.1148 -1.7572
N 1.3926 0.8980 1.2375
N 0.0206 1.1841 1.3572
C -0.9017 0.2171 1.0341
C -2.2705 0.4785 1.3706
C -3.2101 -0.4397 1.0292
C -2.8052 -1.6215 0.3506
C -3.7001 -2.6315 -0.0544
N -3.3410 -3.7311 -0.6836
C -2.0184 -3.8776 -0.9453
C -1.0525 -2.9640 -0.5988
C -1.4335 -1.7858 0.0718
N -0.4856 -0.8683 0.4251
H 2.8402 3.6471 0.8463
H 2.7210 3.8229 -0.9084
H 1.2602 3.8071 0.0742
H 3.7556 -0.3522 -0.3452
H 4.3811 0.9424 0.6817
H 4.4243 1.1035 -1.0741
H 1.1328 0.0377 -1.9129
H 1.6528 1.5703 -2.6342
H 0.1674 1.4925 -1.6872
H 1.5504 -0.0841 1.4335
H -0.2051 1.7287 2.1740
H -2.5289 1.3995 1.8751
H -4.2555 -0.2830 1.2605
H -4.7580 -2.5128 0.1567
H -1.7473 -4.7875 -1.4638
H -0.0109 -3.1297 -0.8320

Harmonic vibrations (cm^-1): 29, 36, 49, 102, 133, 137, 153, 163, 168, 178, 201, 206, 227, 262, 286, 322, 379, 392, 442, 476, 492, 541, 554, 580, 599, 626, 656, 675, 698, 704, 707, 747, 758, 775, 802, 805, 809, 827, 853, 865, 868, 905, 946, 948, 988, 997, 1010, 1052, 1140, 1155, 1190, 1234, 1287, 1288, 1292, 1294, 1304, 1336, 1370, 1427, 1444, 1453, 1458, 1458, 1462, 1467, 1470, 1479, 1488, 1517, 1537, 1614, 1643, 1665, 3026, 3029, 3030, 3105, 3110, 3111, 3118, 3119, 3122, 3144, 3178, 3182, 3195, 3210, 3502, 3584
Zero-point energy: 678 kJ/mol
Entropy at 298.15 K (vibrations below 60 cm^-1 counted as 60): 543.3 J/(mol K)
Rotational constants (GHz): 1.058, 0.254, 0.222

## C[Si](C)(C)NNc1cccc(N)c1, C9H17N3Si

30
C[Si](C)(C)NNc1cccc(N)c1 C9H17N3Si
C -0.5389 2.2456 -2.7111
Si -1.2877 1.3349 -1.2715
C -3.1437 1.2350 -1.4021
C -0.7853 2.1999 0.3051
N -0.7456 -0.3070 -1.3170
N 0.6325 -0.5539 -1.2318
C 1.1389 -1.1411 -0.0641
C 2.3863 -1.7742 -0.1240
C 2.9274 -2.3198 1.0279
C 2.2556 -2.2492 2.2437
C 1.0140 -1.6198 2.3030
N 0.2915 -1.5885 3.4997
C 0.4551 -1.0723 1.1450
H -0.8404 3.2942 -2.7183
H 0.5501 2.2120 -2.6528
H -0.8398 1.7966 -3.6579
H -3.4519 0.7757 -2.3416
H -3.5711 0.6541 -0.5832
H -3.5836 2.2324 -1.3584
H -1.3116 1.7955 1.1712
H -0.9997 3.2689 0.2522
H 0.2856 2.0808 0.4791
H -1.3242 -1.0989 -1.0728
H 0.9805 -1.0080 -2.0629
H 2.9184 -1.8289 -1.0644
H 3.8899 -2.8104 0.9814
H 2.6847 -2.6844 3.1359
H 0.8661 -1.6690 4.3223
H -0.3424 -0.8104 3.5763
H -0.5110 -0.5902 1.1915

Harmonic vibrations (cm^-1): 28, 43, 53, 133, 137, 140, 155, 183, 190, 207, 221, 228, 236, 271, 284, 327, 361, 393, 456, 478, 536, 566, 602, 623, 663, 674, 688, 698, 699, 707, 752, 764, 777, 795, 806, 854, 856, 864, 867, 904, 973, 991, 1009, 1094, 1131, 1159, 1181, 1239, 1286, 1288, 1293, 1311, 1347, 1367, 1421, 1456, 1458, 1462, 1468, 1470, 1474, 1479, 1528, 1542, 1647, 1658, 1670, 3022, 3028, 3029, 3105, 3108, 3109, 3112, 3117, 3118, 3174, 3182, 3197, 3199, 3526, 3548, 3562, 3664
Zero-point energy: 660 kJ/mol
Entropy at 298.15 K (vibrations below 60 cm^-1 counted as 60): 523.6 J/(mol K)
Rotational constants (GHz): 1.317, 0.373, 0.323